# Calculated bonds broken and formed (gas phase, 298.15 K, bond dissociation enthalpies in kJ/mol, from a machine-learned potential, ±2 kJ/mol)

CSC1CCCC(C(N)=O)C1 + Br (hydrogen bromide) → NBr + CSC1CCCC(C=O)C1; broken N-C in CSC1CCCC(C(N)=O)C1 410.9, Br-H in Br (hydrogen bromide) 364.7; formed N-Br in NBr 217.8, C-H in CSC1CCCC(C=O)C1 373.3; ΔH 775.6 - 591.1 = 184.5 kJ/mol